Bond strengths (computed, gas phase, 298.15 K, some bonds left out, ±0.02 eV)

NC(=O)CC=CC(=O)O

| bond | radicals formed | bond dissociation enthalpy (eV) |
| --- | --- | --- |
| N-H | [NH]C(=O)CC=CC(=O)O + [H] | 4.958 |
| C-H | NC(=O)CC=[C]C(=O)O + [H] | 4.842 |
| O-H | NC(=O)CC=CC([O])=O + [H] | 4.814 |
| C-O | NC(=O)CC=C[C]=O + [OH] | 4.793 |
| C-H | NC(=O)C[C]=CC(=O)O + [H] | 4.686 |
| C-C | [CH]=CCC(N)=O + O=[C]O | 4.635 |
| C-N | [NH2] + O=[C]CC=CC(=O)O | 4.378 |
| C-C | [CH2]C(N)=O + [CH]=CC(=O)O | 4.366 |
| C-H | NC(=O)[CH]C=CC(=O)O + [H] | 3.600 |
| C-C | N[C]=O + [CH2]C=CC(=O)O | 3.111 |

NC(=O)CC=CC(F)(F)F

| bond | radicals formed | bond dissociation enthalpy (eV) |
| --- | --- | --- |
| C-F | NC(=O)CC=C[C](F)F + [F] | 5.073 |
| C-H | NC(=O)CC=[C]C(F)(F)F + [H] | 4.931 |
| N-H | [NH]C(=O)CC=CC(F)(F)F + [H] | 4.879 |
| C-H | NC(=O)C[C]=CC(F)(F)F + [H] | 4.756 |
| C-C | [CH]=CCC(N)=O + F[C](F)F | 4.756 |
| C-N | [NH2] + O=[C]CC=CC(F)(F)F | 4.307 |
| C-C | [CH2]C(N)=O + [CH]=CC(F)(F)F | 4.301 |
| C-C | N[C]=O + [CH2]C=CC(F)(F)F | 3.143 |

NC(=O)CC=CC1CC1

| bond | radicals formed | bond dissociation enthalpy (eV) |
| --- | --- | --- |
| N-H | [NH]C(=O)CC=CC1CC1 + [H] | 4.931 |
| C-C | [CH]=CCC(N)=O + [CH]1CC1 | 4.834 |
| C-H | NC(=O)CC=CC1[CH]C1 + [H] | 4.734 |
| C-H | NC(=O)C[C]=CC1CC1 + [H] | 4.726 |
| C-H | NC(=O)CC=[C]C1CC1 + [H] | 4.657 |
| C-N | [NH2] + O=[C]CC=CC1CC1 | 4.316 |
| C-C | [CH2]C(N)=O + [CH]=CC1CC1 | 4.247 |
| C-H | NC(=O)CC=C[C]1CC1 + [H] | 4.109 |
| C-H | NC(=O)[CH]C=CC1CC1 + [H] | 3.525 |
| C-C | N[C]=O + [CH2]C=CC1CC1 | 3.103 |

NC(=O)CC=CC=O

| bond | radicals formed | bond dissociation enthalpy (eV) |
| --- | --- | --- |
| N-H | [NH]C(=O)CC=CC=O + [H] | 4.876 |
| C-H | NC(=O)CC=[C]C=O + [H] | 4.737 |
| C-H | NC(=O)C[C]=CC=O + [H] | 4.659 |
| C-N | [NH2] + O=[C]CC=CC=O | 4.303 |
| C-C | [CH2]C(N)=O + [CH]=CC=O | 4.286 |
| C-C | [CH]=CCC(N)=O + [CH]=O | 4.241 |
| C-H | NC(=O)CC=C[C]=O + [H] | 3.931 |
| C-H | NC(=O)[CH]C=CC=O + [H] | 3.553 |
| C-C | N[C]=O + [CH2]C=CC=O | 3.023 |